# Bond dissociation enthalpies of CP(C)C1CC(=O)N1 (calculated, isolated molecules, 298.15 K, machine-learned potential, ±0.02 eV)

bond: radicals formed | bond dissociation enthalpy (eV)
N-H: CP(C)C1CC(=O)[N]1 + [H] | 4.497
C-H: CP(C)C1[CH]C(=O)N1 + [H] | 4.325
C-H: [CH2]P(C)C1CC(=O)N1 + [H] | 4.241
C-H: CP(C)[C]1CC(=O)N1 + [H] | 4.010
C-P: [CH3] + C[P]C1CC(=O)N1 | 3.243
C-P: C[P]C + O=C1C[CH]N1 | 3.050